**Deprotonation enthalpies of C=CCC=CCOC(C)=O, computed (gas phase, 298.15 K, machine-learned potential, ±2 kJ/mol)**

| ion formed | atom | deprotonation enthalpy (kJ/mol) |
| --- | --- | --- |
| C=CCC=CCOC([CH2-])=O | C | 1551.3 |